Effects of one substituent, calculated (isolated molecules, 298.15 K, from a machine-learned potential, ±0.5 kcal/mol):

Bond dissociation enthalpy

substituent: molecule, product, bond dissociation enthalpy (kcal/mol)
cyclobutyl: SCOCOCC1CCC1, S[CH]OCOCC1CCC1 + [H], 93.5
2-oxopropyl: CC(=O)CCOCOCS, CC(=O)CCOCO[CH]S + [H], 95.6
difluoromethyl: FC(F)COCOCS, FC(F)COCO[CH]S + [H], 95.4
mercapto: SCOCOCS, S[CH]OCOCS + [H], 95.6
H: COCOCS, COCO[CH]S + [H], 95.1
vinyl: C=CCOCOCS, C=CCOCO[CH]S + [H], 94.7

methoxycarbonyl: COC(=O)C(C)CCN(C)C, COC(=O)C(C)[CH]CN(C)C + [H], 100.0
dimethylamino: CC(CCN(C)C)N(C)C, CC([CH]CN(C)C)N(C)C + [H], 98.5
isopropyl: CC(C)C(C)CCN(C)C, CC(C)C(C)[CH]CN(C)C + [H], 97.9
azido: CC(CCN(C)C)N=[N+]=[N-], CC([CH]CN(C)C)N=[N+]=[N-] + [H], 99.2
mercapto: CC(S)CCN(C)C, CC(S)[CH]CN(C)C + [H], 97.4
hydroxy: CC(O)CCN(C)C, CC(O)[CH]CN(C)C + [H], 100.5
methylsulfonyl: CC(CCN(C)C)S(C)(=O)=O, CC([CH]CN(C)C)S(C)(=O)=O + [H], 97.7
acetamido: CC(=O)NC(C)CCN(C)C, CC(=O)NC(C)[CH]CN(C)C + [H], 98.7
acetoxy: CC(=O)OC(C)CCN(C)C, CC(=O)OC(C)[CH]CN(C)C + [H], 100.0
methylthio: CSC(C)CCN(C)C, CSC(C)[CH]CN(C)C + [H], 97.4
ethyl: CCC(C)CCN(C)C, CCC(C)[CH]CN(C)C + [H], 98.0
nitroamino: CC(CCN(C)C)N[N+](=O)[O-], CC([CH]CN(C)C)N[N+](=O)[O-] + [H], 99.6
tert-butyl: CC(CCN(C)C)C(C)(C)C, CC([CH]CN(C)C)C(C)(C)C + [H], 97.5
carbamoyl: CC(CCN(C)C)C(N)=O, CC([CH]CN(C)C)C(N)=O + [H], 98.2
methyl: CC(C)CCN(C)C, CC(C)[CH]CN(C)C + [H], 98.8
carboxy: CC(CCN(C)C)C(=O)O, CC([CH]CN(C)C)C(=O)O + [H], 97.9
cyano: CC(C#N)CCN(C)C, CC(C#N)[CH]CN(C)C + [H], 100.2
H: CCCCN(C)C, CC[CH]CN(C)C + [H], 98.5
peroxycarboxy: CC(CCN(C)C)C(=O)OO, CC([CH]CN(C)C)C(=O)OO + [H], 99.3
amino: CC(N)CCN(C)C, CC(N)[CH]CN(C)C + [H], 99.4
ethynyl: C#CC(C)CCN(C)C, C#CC(C)[CH]CN(C)C + [H], 99.0
methoxy: COC(C)CCN(C)C, COC(C)[CH]CN(C)C + [H], 99.7
phenyl: CC(CCN(C)C)c1ccccc1, CC([CH]CN(C)C)c1ccccc1 + [H], 99.1
vinyl: C=CC(C)CCN(C)C, C=CC(C)[CH]CN(C)C + [H], 99.5
methylsulfonyloxy: CC(CCN(C)C)OS(C)(=O)=O, CC([CH]CN(C)C)OS(C)(=O)=O + [H], 100.8
bromo: CC(Br)CCN(C)C, CC(Br)[CH]CN(C)C + [H], 96.1
nitro: CC(CCN(C)C)[N+](=O)[O-], CC([CH]CN(C)C)[N+](=O)[O-] + [H], 99.5
hydroxymethyl: CC(CO)CCN(C)C, CC([CH]CN(C)C)CO + [H], 97.5
trifluoromethyl: CC(CCN(C)C)C(F)(F)F, CC([CH]CN(C)C)C(F)(F)F + [H], 99.5
formyl: CC(C=O)CCN(C)C, CC([CH]CN(C)C)C=O + [H], 100.0
acetyl: CC(=O)C(C)CCN(C)C, CC(=O)C(C)[CH]CN(C)C + [H], 100.0
benzyl: CC(CCN(C)C)Cc1ccccc1, CC([CH]CN(C)C)Cc1ccccc1 + [H], 97.2
dimethoxyphosphoryl: COP(=O)(OC)C(C)CCN(C)C, COP(=O)(OC)C(C)[CH]CN(C)C + [H], 97.2
fluoro: CC(F)CCN(C)C, CC(F)[CH]CN(C)C + [H], 100.2
cyclopropyl: CC(CCN(C)C)C1CC1, CC([CH]CN(C)C)C1CC1 + [H], 98.6
chloro: CC(Cl)CCN(C)C, CC(Cl)[CH]CN(C)C + [H], 98.0
phosphono: CC(CCN(C)C)P(=O)(O)O, CC([CH]CN(C)C)P(=O)(O)O + [H], 97.1
aminomethyl: CC(CN)CCN(C)C, CC([CH]CN(C)C)CN + [H], 97.7

Deprotonation enthalpy

substituent: molecule, product, deprotonation enthalpy (kcal/mol)
nitro: O=[N+]([O-])CC#CCC1CC1, O=[N+]([O-])[CH-]C#CCC1CC1, 340.3
formyl: O=CCC#CCC1CC1, O=C[CH-]C#CCC1CC1, 348.4
acetyl: CC(=O)CC#CCC1CC1, CC(=O)[CH-]C#CCC1CC1, 350.8
carbamoyl: NC(=O)CC#CCC1CC1, NC(=O)[CH-]C#CCC1CC1, 357.5
carboxy: O=C(O)CC#CCC1CC1, O=C(O)[CH-]C#CCC1CC1, 351.6
methylsulfonyl: CS(=O)(=O)CC#CCC1CC1, CS(=O)(=O)[CH-]C#CCC1CC1, 351.3
cyano: N#CCC#CCC1CC1, N#C[CH-]C#CCC1CC1, 351.7
methoxycarbonyl: COC(=O)CC#CCC1CC1, COC(=O)[CH-]C#CCC1CC1, 354.2